**Conformers of C[C@@H](CS[C@@H]1CCC[C@H]2CCCC[C@@H]2C1)c1nnns1 (calculated, gas phase, atoms numbered as in the SMILES, hydrogens last, ±0.1 kcal/mol)**

conformer: shape | ΔE (kcal/mol)
1: C1-C2-C3-S4 -176°; C2-C3-S4-C5 -95°; C3-S4-C5-C6 -73°; C1-C2-C16-N17 -43°; C8 on C9 equatorial; C15 on C14 equatorial | 0.00
2: C1-C2-C3-S4 -64°; C2-C3-S4-C5 -61°; C3-S4-C5-C6 -53°; C1-C2-C16-N17 162°; C8 on C9 equatorial; C15 on C14 equatorial | 2.15
3: C1-C2-C3-S4 177°; C2-C3-S4-C5 68°; C3-S4-C5-C6 -92°; C1-C2-C16-N17 108°; C8 on C9 equatorial; C15 on C14 equatorial | 2.37
4: C1-C2-C3-S4 -172°; C2-C3-S4-C5 78°; C3-S4-C5-C6 -164°; C1-C2-C16-N17 -48°; C8 on C9 equatorial; C15 on C14 equatorial | 2.54
5: C1-C2-C3-S4 173°; C2-C3-S4-C5 78°; C3-S4-C5-C6 50°; C1-C2-C16-N17 107°; C8 on C9 equatorial; C15 on C14 equatorial | 3.50